# Proton affinities, computed (isolated molecules, 298.15 K, ±0.5 kcal/mol)

## C=CCC(C)(C)C(C)=O

ion formed: atom; proton affinity (kcal/mol)
C=CCC(C)(C)C(C)=[OH+]: O; 201.4

## C=CCC(C)(C)C(N)=O

C=CCC(C)(C)C(N)=[OH+]: O; 217.6

## C=CCC(C)(C)CN

C=CCC(C)(C)C[NH3+]: N; 226.0

## C=CCC(C)(C)N

C=CCC(C)(C)[NH3+]: N; 226.0

## C=CCC(C)(C)N(C)C

C=CCC(C)(C)[NH+](C)C: N; 237.0